## Calculated reaction energies (gas phase, 298.15 K, ±0.03 eV)

reaction,ΔH (eV),Gibbs energy of reaction (eV)
S=Cc1ccco1 + O[N+](=O)[O-] (nitric acid) = O=[N+]([O-])c1coc(C=S)c1 + O (water),-1.086,-1.037
S=Cc1ccco1 + C (methane) = C=S + Cc1ccco1 (2-methylfuran),0.489,0.416
S=Cc1ccco1 + ClCl (chlorine) = S=Cc1cc(Cl)co1 + Cl (hydrogen chloride),-1.097,-1.081
S=Cc1ccco1 + O[N+](=O)[O-] (nitric acid) = O=[N+]([O-])c1ccoc1C=S + O (water),-1.029,-0.973